Heats of reaction (calculated, gas phase, 298.15 K, from a machine-learned potential, ±0.6 kcal/mol)

reaction: heat of reaction (kcal/mol) | ΔG (kcal/mol) | log10 K
NCC1CCC2NCNCC2C1 + C -> CC1CCC2NCNCC2C1 + CN: 4.2 | 2.3 | -1.7
NCC1CCC2NCNCC2C1 + ClCl -> NC(Cl)C1CCC2NCNCC2C1 + Cl: -35.8 | -35.0 | 25.7
NCC1CCC2NCNCC2C1 + ClCl -> NCC1CC(Cl)C2NCNCC2C1 + Cl: -29.0 | -28.1 | 20.6
N#CC(CN)CS + ClCl -> N#CC(Cl)(CN)CS + Cl: -28.1 | -26.9 | 19.7
N#CC(CN)CS + C -> CCS + N#CCCN: 2.7 | 0.7 | -0.5
N#CC(CN)CS + C -> CC#N + NCCCS: 2.0 | 0.9 | -0.6
N#CC(CN)CS + O -> NCC(CS)C(N)=O: -20.3 | -7.9 | 5.8
N#CC(CN)CS + ClCl -> N#CC(CN)C(S)Cl + Cl: -27.9 | -27.0 | 19.8
N#CCC(=O)c1cccc(N)c1 + O[N+](=O)[O-] -> N#CCC(=O)c1cccc(N)c1[N+](=O)[O-] + O: -27.4 | -25.4 | 18.6
N#CCC(=O)c1cccc(N)c1 + C -> CC#N + CC(=O)c1cccc(N)c1: -1.9 | -3.4 | 2.5
N#CCC(=O)c1cccc(N)c1 + O -> N#CCC(O)(O)c1cccc(N)c1: -6.0 | 5.7 | -4.2
N#CCC(=O)c1cccc(N)c1 + NO -> N#CCC(=NO)c1cccc(N)c1 + O: -10.5 | -8.8 | 6.4
N#CCC(=O)c1cccc(N)c1 + ClCl -> N#CC(Cl)C(=O)c1cccc(N)c1 + Cl: -20.8 | -20.0 | 14.7
N#CCC(=O)c1cccc(N)c1 + CO -> COC(O)(CC#N)c1cccc(N)c1: -10.5 | 2.7 | -1.9
N#CCC(=O)c1cccc(N)c1 + O -> NC(=O)CC(=O)c1cccc(N)c1: -20.9 | -9.4 | 6.9
N#CCC(=O)c1cccc(N)c1 + ClCl -> N#CCC(=O)c1ccc(Cl)c(N)c1 + Cl: -30.2 | -29.5 | 21.6
C=CC(C(N)=O)S(C)=O + O -> CS(=O)C(CCO)C(N)=O: -10.2 | 1.7 | -1.2
C=CC(C(N)=O)S(C)=O + ClCl -> C=CC(Cl)(C(N)=O)S(C)=O + Cl: -24.7 | -23.9 | 17.5
C=CC(C(N)=O)S(C)=O + Br -> CS(=O)C(CCBr)C(N)=O: -17.9 | -6.7 | 4.9
C=CC(C(N)=O)S(C)=O + Cl -> CC(Cl)C(C(N)=O)S(C)=O: -14.5 | -3.4 | 2.5
C=CC(C(N)=O)S(C)=O + Cl -> CS(=O)C(CCCl)C(N)=O: -14.5 | -3.5 | 2.6
C=CC(C(N)=O)S(C)=O + BrBr -> CS(=O)C(C(N)=O)C(Br)CBr: -25.3 | -13.2 | 9.7
C=CC(C(N)=O)S(C)=O + C -> C=CC(C)S(C)=O + NC=O: 10.3 | 7.4 | -5.4
C=CC(C(N)=O)S(C)=O + O -> C=CC(C(=O)O)S(C)=O + N: 3.6 | 3.8 | -2.8